Conformers, computed (gas phase, atoms numbered as in the SMILES, hydrogens last, ±0.1 kcal/mol):

**CC(C)(C)NC(=S)NCN**

conformer	shape	energy above the lowest (kcal/mol)
1	C1-C2-N5-C6 62°; C2-N5-C6-S7 -1°; N5-C6-N8-C9 27°; C6-N8-C9-N10 -75°; N8-C9-N10-H24 -64°; hydrogen bond N5-H···N10 2.04 Å	0.00
2	C1-C2-N5-C6 53°; C2-N5-C6-S7 -167°; N5-C6-N8-C9 178°; C6-N8-C9-N10 -72°; N8-C9-N10-H24 -57°	0.98
3	C1-C2-N5-C6 -63°; C2-N5-C6-S7 2°; N5-C6-N8-C9 -176°; C6-N8-C9-N10 72°; N8-C9-N10-H24 57°	1.25
4	C1-C2-N5-C6 -172°; C2-N5-C6-S7 170°; N5-C6-N8-C9 -171°; C6-N8-C9-N10 77°; N8-C9-N10-H24 169°	1.92

**Sc1cccc(CCc2ccccc2)c1**

conformer	shape	energy above the lowest (kcal/mol)
1	H16-S1-C2-C3 -167°; C5-C6-C7-C8 88°; C6-C7-C8-C9 63°; C7-C8-C9-C10 83°	0.00
2	H16-S1-C2-C3 5°; C5-C6-C7-C8 83°; C6-C7-C8-C9 62°; C7-C8-C9-C10 83°	0.32
3	H16-S1-C2-C3 3°; C5-C6-C7-C8 96°; C6-C7-C8-C9 -62°; C7-C8-C9-C10 96°	0.47
4	H16-S1-C2-C3 -178°; C5-C6-C7-C8 95°; C6-C7-C8-C9 -62°; C7-C8-C9-C10 95°	0.52